Tautomeric equilibria (calculated, gas phase, 298.15 K, machine-learned potential, ±0.6 kcal/mol)

tautomer A,tautomer B,ΔH (A to B) (kcal/mol),ΔG (A to B) (kcal/mol),B at equilibrium (%)
C=C(O)OC(O)(C#N)C[Si](C)(C)C,CC(=O)OC(O)(C#N)C[Si](C)(C)C,-27.5,-27.8,>99
CP(C)C1N=C(O)C1C=C(O)O,CP(C)C1NC(=O)C1CC(=O)O,-39.7,-39.9,>99
CP(C)C1N=C(O)C1CC(=O)O,CP(C)C1NC(=O)C1CC(=O)O,-15.1,-15.3,>99
CP(C)C1NC(=O)C1C=C(O)O,CP(C)C1NC(=O)C1CC(=O)O,-20.0,-20.6,>99
CP(C)C1NC(O)=C1C=C(O)O,CP(C)C1NC(=O)C1CC(=O)O,-47.4,-47.6,>99
FC(F)(F)C1C=COC1=S,FC(F)(F)c1ccoc1S,-5.3,-5.9,>99
N=C(Cc1ccccc1)C(O)NCBr,NC(Cc1ccccc1)C(=O)NCBr,-19.9,-19.9,>99
NC(Cc1ccccc1)C(O)=NCBr,NC(Cc1ccccc1)C(=O)NCBr,-14.1,-14.1,>99
NC(=Cc1ccccc1)C(O)NCBr,NC(Cc1ccccc1)C(=O)NCBr,-19.7,-20.1,>99
NC(Cc1ccccc1)=C(O)NCBr,NC(Cc1ccccc1)C(=O)NCBr,-21.7,-22.0,>99
C=C(O)OCC(=O)c1cccc(CN)c1,CC(=O)OCC(=O)c1cccc(CN)c1,-26.7,-27.6,>99
C=C(O)OC=C(O)c1cccc(CN)c1,CC(=O)OCC(=O)c1cccc(CN)c1,-35.4,-35.4,>99
CC(=O)OC=C(O)c1cccc(CN)c1,CC(=O)OCC(=O)c1cccc(CN)c1,-9.6,-9.1,>99
OC(O)=C1CCCCN1,O=C(O)C1CCCCN1,-21.1,-20.4,>99
C=Cc1cccc(C(=C)O)n1,C=Cc1cccc(C(C)=O)n1,-8.3,-9.1,>99
OC(=NC1CCCCC1)c1ccccc1,O=C(NC1CCCCC1)c1ccccc1,-14.0,-14.1,>99